Calculated conformers (isolated molecules, atoms numbered as in the SMILES, hydrogens last, ±0.004 eV):

CC(=O)N[C@@H](N)Cc1ccc(F)cc1:

conformer,shape,energy above the lowest (eV)
1,C1-C2-N4-C5 176°; C2-N4-C5-N6 161°; N4-C5-N6-H20 -74°; N4-C5-C7-C8 175°; C5-C7-C8-C9 101°,0.000
2,C1-C2-N4-C5 -174°; C2-N4-C5-N6 -62°; N4-C5-N6-H20 -58°; N4-C5-C7-C8 52°; C5-C7-C8-C9 80°,0.007
3,C1-C2-N4-C5 176°; C2-N4-C5-N6 160°; N4-C5-N6-H20 64°; N4-C5-C7-C8 -63°; C5-C7-C8-C9 -89°,0.025
4,C1-C2-N4-C5 174°; C2-N4-C5-N6 167°; N4-C5-N6-H20 -66°; N4-C5-C7-C8 -46°; C5-C7-C8-C9 -80°,0.059
5,C1-C2-N4-C5 169°; C2-N4-C5-N6 171°; N4-C5-N6-H20 177°; N4-C5-C7-C8 -45°; C5-C7-C8-C9 97°,0.060

CC(=O)N[C@@H](N)Cc1cccs1:

conformer,shape,energy above the lowest (eV)
1,C1-C2-N4-C5 170°; C2-N4-C5-N6 67°; N4-C5-N6-H18 57°; N4-C5-C7-C8 53°; C5-C7-C8-C9 -110°,0.000
2,C1-C2-N4-C5 -171°; C2-N4-C5-N6 -64°; N4-C5-N6-H18 58°; N4-C5-C7-C8 48°; C5-C7-C8-C9 -107°,0.020
3,C1-C2-N4-C5 179°; C2-N4-C5-N6 160°; N4-C5-N6-H18 166°; N4-C5-C7-C8 173°; C5-C7-C8-C9 -77°,0.036
4,C1-C2-N4-C5 -175°; C2-N4-C5-N6 -61°; N4-C5-N6-H18 -60°; N4-C5-C7-C8 54°; C5-C7-C8-C9 78°; hydrogen bond N6-H···O3 2.30 Å,0.040
5,C1-C2-N4-C5 -171°; C2-N4-C5-N6 160°; N4-C5-N6-H18 87°; N4-C5-C7-C8 174°; C5-C7-C8-C9 -81°,0.086

CC(=O)NC[C@@H](N)C1CC1:

conformer,shape,energy above the lowest (eV)
1,C1-C2-N4-C5 -179°; C2-N4-C5-C6 81°; N4-C5-C6-N7 60°; C5-C6-N7-H18 -70°; C5-C6-C8-C9 152°,0.000
2,C1-C2-N4-C5 178°; C2-N4-C5-C6 146°; N4-C5-C6-N7 56°; C5-C6-N7-H18 71°; C5-C6-C8-C9 -83°,0.032
3,C1-C2-N4-C5 177°; C2-N4-C5-C6 151°; N4-C5-C6-N7 54°; C5-C6-N7-H18 76°; C5-C6-C8-C9 28°,0.061
4,C1-C2-N4-C5 174°; C2-N4-C5-C6 82°; N4-C5-C6-N7 61°; C5-C6-N7-H18 -55°; C5-C6-C8-C9 -147°,0.064
5,C1-C2-N4-C5 176°; C2-N4-C5-C6 97°; N4-C5-C6-N7 -59°; C5-C6-N7-H18 76°; C5-C6-C8-C9 152°,0.071

CC(=O)NC[C@@H](N)CC(=O)O:

conformer,shape,energy above the lowest (eV)
1,C1-C2-N4-C5 -179°; C2-N4-C5-C6 86°; N4-C5-C6-N7 -59°; C5-C6-N7-H19 -22°; C5-C6-C8-C9 -64°; hydrogen bond N7-H···O3 2.10 Å; hydrogen bond O11-H···N7 1.77 Å,0.000
2,C1-C2-N4-C5 175°; C2-N4-C5-C6 -109°; N4-C5-C6-N7 -60°; C5-C6-N7-H19 -180°; C5-C6-C8-C9 174°; hydrogen bond N7-H···O10 2.26 Å,0.086
3,C1-C2-N4-C5 -175°; C2-N4-C5-C6 -80°; N4-C5-C6-N7 86°; C5-C6-N7-H19 -39°; C5-C6-C8-C9 -56°; hydrogen bond N7-H···O3 1.99 Å; hydrogen bond O11-H···N7 1.78 Å,0.093
4,C1-C2-N4-C5 176°; C2-N4-C5-C6 158°; N4-C5-C6-N7 55°; C5-C6-N7-H19 -172°; C5-C6-C8-C9 175°,0.112

CC(=O)NC[C@@H](N)CF:

conformer,shape,energy above the lowest (eV)
1,C1-C2-N4-C5 175°; C2-N4-C5-C6 -99°; N4-C5-C6-N7 -59°; C5-C6-N7-H17 169°; C5-C6-C8-F9 179°,0.000
2,C1-C2-N4-C5 -174°; C2-N4-C5-C6 -95°; N4-C5-C6-N7 -56°; C5-C6-N7-H17 71°; C5-C6-C8-F9 178°,0.020
3,C1-C2-N4-C5 177°; C2-N4-C5-C6 152°; N4-C5-C6-N7 56°; C5-C6-N7-H17 68°; C5-C6-C8-F9 179°,0.026
4,C1-C2-N4-C5 -179°; C2-N4-C5-C6 90°; N4-C5-C6-N7 -55°; C5-C6-N7-H17 -28°; C5-C6-C8-F9 60°; hydrogen bond N7-H···O3 2.20 Å,0.040
5,C1-C2-N4-C5 177°; C2-N4-C5-C6 78°; N4-C5-C6-N7 59°; C5-C6-N7-H17 -57°; C5-C6-C8-F9 -63°,0.055